**Computed proton affinities (gas phase, 298.15 K, ±0.6 kcal/mol)**

**NC1COC(C2CC2)C1**

ion formed            atom  proton affinity (kcal/mol)
[NH3+]C1COC(C2CC2)C1  N     222.3
NC1C[OH+]C(C2CC2)C1   O     209.7

**NC(F)C(=O)OCO**

ion formed          atom  proton affinity (kcal/mol)
[NH3+]C(F)C(=O)OCO  N     200.2
NC(F)C(=[OH+])OCO   O     194.5

**O=C(O)C(N[N+](=O)[O-])Oc1ccccc1**

ion formed                            atom  proton affinity (kcal/mol)
O=[N+]([O-])NC(Oc1ccccc1)C(O)=[OH+]   O     193.1
O=C(O)C([NH2+][N+](=O)[O-])Oc1ccccc1  N     188.7
O=C(O)C(N[N+](=O)[O-])[OH+]c1ccccc1   O     188.4

**CN(C)c1ccc2c(N(C)C)c[nH]c2c1**

ion formed                        atom  proton affinity (kcal/mol)
CN(C)c1ccc2c([NH+](C)C)c[nH]c2c1  N     233.5
CN(C)c1c[nH]c2cc([NH+](C)C)ccc12  N     232.6

**CCNC(=O)COP(=O)(OC)OC**

ion formed                 atom  proton affinity (kcal/mol)
CCNC(=[OH+])COP(=O)(OC)OC  O     225.2
CCNC(=O)COP(=[OH+])(OC)OC  O     222.9

**N#CCC#Cc1ccc(C#N)cc1**

ion formed                atom  proton affinity (kcal/mol)
N#CCC#Cc1ccc(C#[NH+])cc1  N     192.8
N#Cc1ccc(C#CCC#[NH+])cc1  N     183.9